## Tautomeric equilibria, computed (gas phase, 298.15 K, ±0.02 eV)

tautomer A,tautomer B,ΔH (A to B) (eV),ΔG (A to B) (eV)
C#CC1CC(N(C)C)CCC1=O,C#CC1=C(O)CCC(N(C)C)C1,0.044,0.050
C#CC1CC(N(C)C)CCC1=O,C#CC1CC(N(C)C)CC=C1O,0.396,0.403
C#CC1CC(O)CCC1=O,C#CC1=C(O)CCC(O)C1,0.033,0.043
C#CC1CC(O)CCC1=O,C#CC1CC(O)CC=C1O,0.379,0.385
C#CC1CC(OC(C)=O)CCC1=O,C#CC1CC(OC(=C)O)CCC1=O,1.152,1.182
C#CC1CC(OC(C)=O)CCC1=O,C#CC1=C(O)CCC(OC(C)=O)C1,0.030,0.034
C#CC1CC(OC(C)=O)CCC1=O,C#CC1CC(OC(=C)O)CC=C1O,1.527,1.564
C#CC1CC(OC(C)=O)CCC1=O,C#CC1=C(O)CCC(OC(=C)O)C1,1.174,1.207
C#CC1CC(S(C)(=O)=O)CCC1=O,C#CC1=C(O)CCC(S(C)(=O)=O)C1,0.031,0.034
C#CC1CC(S(C)(=O)=O)CCC1=O,C#CC1CC(S(C)(=O)=O)CC=C1O,0.388,0.389
C#CC1CC(S)CCC1=O,C#CC1CC(S)CC=C1O,0.397,0.415
C#CC1CC(S)CCC1=O,C#CC1=C(O)CCC(S)C1,0.051,0.067
C#CC1CC([N+](=O)[O-])CCC1=O,C#CC1CC(=[N+]([O-])O)CC=C1O,0.854,0.851
C#CC1CC([N+](=O)[O-])CCC1=O,C#CC1=C(O)CCC([N+](=O)[O-])C1,0.017,0.021
C#CC1CC([N+](=O)[O-])CCC1=O,C#CC1CC(=[N+]([O-])O)CCC1=O,0.517,0.512
C#CC1CC([N+](=O)[O-])CCC1=O,C#CC1CC([N+](=O)[O-])CC=C1O,0.377,0.380
C#CC1CCC(=O)C(C#C)C1,C#CC1=C(O)CCC(C#C)C1,0.025,0.025
C#CC1CCC(=O)C(C#C)C1,C#CC1CC=C(O)C(C#C)C1,0.380,0.380
C#CC1CCC(=O)C(C#N)C1,C#CC1CCC(O)=C(C#N)C1,0.050,0.058
C#CC1CCC(=O)C(C#N)C1,C#CC1CC=C(O)C(C#N)C1,0.374,0.374